Car of single atoms of O, O26, computed:

Start (Å):
O -4.61 -0.11 -0.09
O -3.19 -0.08 0.04
O -1.96 0.04 0.04
O -0.53 -0.01 -0.05
O 0.87 -0.04 0.01
O 2.07 0.07 0.06
O 3.59 0.02 0.04
O 4.59 0.19 0.10
O 4.65 1.67 -0.07
O 3.36 1.85 0.05
O 2.25 2.05 0.00
O 1.60 3.19 0.05
O 0.49 3.77 0.03
O -0.86 3.59 0.04
O -2.08 3.35 -0.04
O -2.61 2.04 -0.04
O -3.77 2.04 -0.15
O -4.54 1.50 -0.01
O -1.54 -1.32 0.00
O -4.05 -1.42 -0.04
O -3.25 -2.62 -0.09
O -2.19 -2.50 -0.01
O 4.08 -1.36 0.05
O 1.42 -1.34 0.03
O 2.10 -2.57 0.01
O 3.38 -2.43 0.04

Relaxed: 3 O3, 8 O2 and O
Energy released: 80.3 eV, ±2%

Relaxed positions (Å):
O -4.25 -0.15 0.49
O -3.42 -0.99 -0.34
O -1.56 1.37 0.56
O -1.34 2.55 0.67
O 1.38 0.40 0.77
O 2.50 0.27 0.35
O 5.32 -0.74 0.38
O 6.50 -0.94 0.17
O 5.87 2.43 -0.18
O 4.67 2.58 -0.11
O 1.58 3.27 -0.31
O 1.11 4.43 -0.09
O 0.19 4.84 -0.86
O -2.86 5.13 -0.50
O -4.06 5.05 -0.46
O -3.98 2.11 -1.45
O -5.24 2.20 -1.31
O -5.68 2.41 -0.14
O -0.79 -1.53 0.69
O -4.60 -1.54 0.28
O -2.90 -4.07 -0.35
O -1.94 -4.06 0.38
O 5.01 -3.84 0.26
O 1.93 -2.83 0.43
O 1.33 -3.87 0.40
O 4.49 -4.93 0.27

Heated to 2200 K, 1.5 ps at each temperature: 2 O3, 9 O2 (oxygen) and 2 O

---

Cube of single atoms of S and Zn, Zn14S5:

Start (Å):
Zn (-0.01, 0.12, 0.07); Zn (2.05, -0.02, -0.03); S (4.06, 0.04, 0.00); Zn (4.14, 1.73, -0.02); Zn (4.14, 3.76, 0.06); Zn (2.57, 4.18, 0.03); Zn (0.62, 4.22, 0.02); Zn (0.08, 2.85, 0.09); Zn (0.01, 0.02, 2.96); Zn (2.89, 0.05, 4.04); Zn (4.06, 0.66, 4.20); Zn (4.18, 2.59, 4.07); Zn (3.58, 4.10, 4.11); S (1.75, 4.17, 4.11); S (-0.07, 4.01, 4.12); S (-0.03, 1.91, 4.22); S (4.14, 0.11, 2.10); Zn (4.18, 4.20, 2.07); Zn (0.03, 4.06, 2.08)

Relaxed: Zn14S5
Energy released: 6357 kJ/mol, ±2%

Heated to 2200 K, 1.5 ps at each temperature: Zn5S2, Zn4S, Zn3S2 and 2 Zn

---

Snake of single atoms of H, Na and O, Na3H5O4:

Start (Å):
Na (-0.06, 0.13, -0.06); H (0.83, 1.40, 0.04); O (2.16, 2.21, 0.01); H (3.26, 1.11, 0.00); O (4.17, -0.19, -0.03); O (5.03, -1.49, -0.06); H (6.45, -2.03, -0.00); H (7.41, -0.85, 0.04); Na (8.33, 0.52, -0.03); O (9.24, 1.72, -0.10); Na (10.63, 2.00, -0.04); H (11.51, 0.58, -0.11)

Relaxed: Na3H3O4 and H2 (hydrogen)
Energy released: 527 kcal/mol, ±2%

Relaxed positions (Å):
Na (4.74, 1.52, -0.06); H (4.58, 4.72, -0.16); O (4.68, 3.78, -0.10); H (5.66, 3.56, -0.10); O (4.94, -0.62, 0.66); O (4.97, -0.64, -0.70); H (4.41, -3.25, 0.06); H (4.71, -3.93, 0.07); Na (6.59, -2.04, 0.04); O (6.87, 2.44, -0.06); Na (8.33, 0.81, -0.01); H (8.47, -1.22, 0.04)

Heated to 2200 K, 1.5 ps at each temperature: Na2O2, H2O, NaHO and H2 (hydrogen)

---

Spider of single atoms of C and N, C23N16:

Start (Å):
C (1.78, 0.07, -0.02); C (0.87, 1.33, -0.00); C (-0.41, 1.56, -0.02); C (-1.29, 0.57, 0.02); C (-1.41, -0.74, 0.04); C (-0.37, -1.42, 0.02); C (1.08, -1.29, -0.04); N (2.86, 1.35, 0.75); N (4.25, 1.90, 1.29); N (4.96, 2.05, 0.07); N (5.99, 2.57, -1.14); C (1.11, 2.76, 0.76); C (1.67, 4.22, 1.23); C (2.00, 5.12, 0.13); C (2.49, 6.17, -1.16); N (-1.30, 2.80, 0.67); N (-1.66, 4.10, 1.24); N (-2.23, 5.15, 0.06); N (-2.63, 6.05, -0.98); C (-2.88, 1.17, 0.82); C (-4.18, 1.74, 1.24); C (-5.09, 2.17, 0.09); C (-6.01, 2.53, -1.11); N (-2.81, -1.21, 0.65); N (-4.08, -1.73, 1.24); N (-5.07, -1.99, 0.15); N (-6.12, -2.53, -1.06); C (-1.21, -2.88, 0.69); C (-1.65, -4.12, 1.40); C (-2.04, -5.09, 0.09); C (-2.46, -6.04, -0.99); N (1.36, -2.87, 0.74); N (1.87, -4.14, 1.16); N (2.14, -5.06, 0.15); N (2.57, -6.00, -1.13); C (2.88, -1.00, 0.75); C (4.26, -1.62, 1.29); C (5.15, -2.12, 0.07); C (6.01, -2.39, -1.07)

Relaxed: C23N6 and 5 N2
Energy released: 81.8 eV, ±2%

Relaxed positions (Å):
C (1.41, -0.27, 0.56); C (0.77, 1.04, 0.36); C (-0.66, 1.26, 0.37); C (-1.83, 0.43, 0.46); C (-1.75, -0.99, 0.63); C (-0.67, -1.92, 0.80); C (0.71, -1.50, 0.79); N (3.21, 1.80, 3.12); N (4.17, 2.26, 3.40); N (5.61, 2.62, 0.33); N (6.48, 2.96, -0.24); C (1.58, 2.11, 0.19); C (2.16, 3.22, 0.05); C (2.77, 4.36, -0.10); C (3.37, 5.49, -0.22); N (-0.98, 2.58, 0.26); N (-1.20, 3.67, 0.17); N (-3.07, 3.21, -2.39); N (-3.89, 3.56, -3.02); C (-3.06, 1.02, 0.39); C (-4.19, 1.55, 0.29); C (-5.37, 2.10, 0.15); C (-6.51, 2.65, -0.03); N (-2.96, -1.59, 0.66); N (-3.95, -2.10, 0.69); N (-5.01, -0.71, -1.99); N (-5.78, -0.32, -2.67); C (-0.95, -3.24, 0.98); C (-1.15, -4.46, 1.11); C (-1.35, -5.75, 1.25); C (-1.53, -7.01, 1.37); N (1.55, -2.54, 1.01); N (2.27, -3.37, 1.19); N (0.94, -3.88, -1.75); N (0.67, -4.60, -2.53); C (2.77, -0.29, 0.54); C (4.00, -0.52, 0.58); C (5.28, -0.74, 0.62); C (6.55, -0.96, 0.69)

---

Spring of single atoms of H and N, H12N12:

Start (Å):
H (1.22, 0.87, 0.30); N (0.39, 1.47, 0.38); H (-0.58, 1.43, 0.62); N (-1.25, 0.78, 0.79); H (-1.60, -0.11, 1.15); N (-1.08, -1.15, 1.30); H (-0.39, -1.48, 1.47); N (0.62, -1.51, 1.60); H (1.35, -0.76, 1.81); N (1.52, 0.29, 2.05); H (1.06, 1.08, 2.33); N (0.14, 1.47, 2.51); H (-0.67, 1.26, 2.73); N (-1.34, 0.60, 2.93); H (-1.43, -0.46, 3.19); N (-1.01, -1.29, 3.32); H (-0.06, -1.58, 3.44); N (0.87, -1.14, 3.87); H (1.47, -0.48, 4.01); N (1.49, 0.49, 4.12); H (0.92, 1.28, 4.37); N (-0.06, 1.55, 4.67); H (-1.01, 1.15, 4.81); N (-1.64, 0.49, 5.06)

Relaxed: H4N3, H4N2, H2N2, H2N and 2 N2 (nitrogen)
Energy released: 6650 kJ/mol, ±2%

Relaxed positions (Å):
H 0.77 -0.24 0.75
N 0.17 -0.08 1.56
H -2.64 1.52 0.64
N -3.05 0.66 1.02
H -2.34 -0.04 0.79
N -0.41 -1.26 1.80
H 0.10 -2.08 1.51
N 2.24 -2.74 1.94
H 3.13 -3.24 1.78
N 3.88 0.29 3.15
H -0.45 3.04 2.09
N -0.52 3.25 3.08
H -1.50 3.30 3.29
N -3.61 2.04 4.45
H -1.83 -0.78 3.05
N -1.05 -1.43 3.03
H -0.41 -1.15 3.76
N 2.10 -2.39 3.13
H 2.91 -2.67 3.71
N 3.60 1.33 2.93
H 0.96 2.40 4.09
N 0.01 2.14 3.84
H 0.08 1.33 3.24
N -3.23 1.04 4.21

---

Table of single atoms of C and O, C18O4:

Start (Å):
C (-2.82, -1.84, 0.02); C (-1.41, -1.91, -0.00); C (-0.11, -1.78, 0.00); C (1.18, -1.79, 0.01); C (2.44, -1.76, 0.02); C (2.75, -0.79, -0.06); C (2.85, 0.53, -0.01); C (2.84, 1.81, -0.01); C (1.32, 1.91, -0.01); C (0.10, 1.79, -0.06); C (-1.10, 1.74, 0.03); C (-2.41, 1.73, -0.01); C (-2.74, 0.80, -0.03); C (-2.75, -0.56, 0.04); O (-2.71, -1.76, -1.38); O (-2.75, -1.91, -2.75); C (-2.64, 1.93, -1.35); C (-2.85, 1.90, -2.84); O (2.77, -1.79, -1.32); O (2.83, -1.83, -2.70); C (2.70, 1.97, -1.42); C (2.79, 1.90, -2.73)

Relaxed: C18 and 2 O2 (oxygen)
Energy released: 814 kcal/mol, ±2%